# Computed reaction energies (gas phase, 298.15 K, ±0.8 kcal/mol)

| reaction | heat of reaction (kcal/mol) |
| --- | --- |
| NCCC(=O)c1cccc(Cc2ccccc2)c1 + C (methane) = CCC(=O)c1cccc(Cc2ccccc2)c1 + CN (methylamine) | 5.8 |
| NCCC(=O)c1cccc(Cc2ccccc2)c1 + O[N+](=O)[O-] (nitric acid) = NCCC(=O)c1cccc(Cc2ccccc2)c1[N+](=O)[O-] + O (water) | -23.2 |
| NCCC(=O)c1cccc(Cc2ccccc2)c1 + ClCl (chlorine) = NCC(Cl)C(=O)c1cccc(Cc2ccccc2)c1 + Cl (hydrogen chloride) | -27.4 |
| NCCC(=O)c1cccc(Cc2ccccc2)c1 + O (water) = NCCC(O)(O)c1cccc(Cc2ccccc2)c1 | -5.5 |
| COC(=O)c1cnc(F)cn1 + ClCl (chlorine) = COC(=O)c1cnc(F)c(Cl)n1 + Cl (hydrogen chloride) | -27.6 |
| COC(=O)c1cnc(F)cn1 + ClCl (chlorine) = O=C(OCCl)c1cnc(F)cn1 + Cl (hydrogen chloride) | -27.5 |
| COC(=O)c1cnc(F)cn1 + O[N+](=O)[O-] (nitric acid) = COC(=O)c1cnc(F)c([N+](=O)[O-])n1 + O (water) | -20.2 |
| COC(=O)c1cnc(F)cn1 + O (water) = CO (methanol) + O=C(O)c1cnc(F)cn1 | 3.7 |
| C#CC1CCN(CN)C1 + ClCl (chlorine) = C#CC1CN(CN)CC1Cl + Cl (hydrogen chloride) | -29.3 |
| C#CC1CCN(CN)C1 + ClCl (chlorine) = C#CC1(Cl)CCN(CN)C1 + Cl (hydrogen chloride) | -27.3 |
| C#CC1CCN(CN)C1 + C (methane) = C#C (acetylene) + CC1CCN(CN)C1 | 6.7 |
| C#CC1CCN(CN)C1 + [H][H] (hydrogen) = C=CC1CCN(CN)C1 | -40.5 |
| CC(=O)NC1COC(C(C)(C)C)C1 + C (methane) = CC(=O)NC1COC(C)C1 + CC(C)C (isobutane) | 5.1 |
| CC(=O)NC1COC(C(C)(C)C)C1 + ClCl (chlorine) = CC(=O)NC1COC(C(C)(C)C)C1Cl + Cl (hydrogen chloride) | -29.4 |
| CC(=O)NC1COC(C(C)(C)C)C1 + O (water) = CC(=O)O (acetic acid) + CC(C)(C)C1CC(N)CO1 | 6.0 |
| CC(=O)NC1COC(C(C)(C)C)C1 + ClCl (chlorine) = CC(C)(C)C1CC(NC(=O)CCl)CO1 + Cl (hydrogen chloride) | -26.8 |